Relaxed molecules, computed positions (nm). Atoms in the order of the SMILES, hydrogens last

atom	x (nm)	y (nm)	z (nm)
C1	0.0169	-0.0046	0.1502
C2	0.0023	0.0354	0.0231
C3	0.1108	0.0903	-0.0593
C4	0.2370	0.0461	-0.0625
C5	0.2869	-0.0729	0.0111
F6	0.3454	-0.0368	0.1294
F7	0.3837	-0.1339	-0.0623
C8	-0.1317	0.0349	-0.0428
O9	-0.1524	0.0831	-0.1514
O10	-0.2264	-0.0240	0.0313
C11	-0.3563	-0.0244	-0.0291
H12	0.1123	0.0035	0.2004
H13	-0.0672	-0.0430	0.2056
H14	0.0832	0.1723	-0.1241
H15	0.3103	0.0954	-0.1249
H16	0.2099	-0.1465	0.0336
H17	-0.3903	0.0774	-0.0461
H18	-0.4208	-0.0751	0.0417
H19	-0.3536	-0.0775	-0.1239

Bonds of each atom but hydrogen, with their lengths:
C1: C2 0.1340, H12 0.1081, H13 0.1078
C2: C1 0.1340, C3 0.1469, C8 0.1493
C3: C2 0.1469, C4 0.1338, H14 0.1081
C4: C3 0.1338, C5 0.1486, H15 0.1082
C5: C4 0.1486, F6 0.1368, F7 0.1359, H16 0.1089
F6: C5 0.1368
F7: C5 0.1359
C8: C2 0.1493, O9 0.1206, O10 0.1339
O9: C8 0.1206
O10: C8 0.1339, C11 0.1433
C11: O10 0.1433, H17 0.1087, H18 0.1084, H19 0.1087

Double bonds: C1=C2, C3=C4, C8=O9

C3=C4 Z: C2 and C5 on the same side

SMILES: C=C(/C=C\C(F)F)C(=O)OC

---

atom	x (nm)	y (nm)	z (nm)
N1	0.2462	-0.0439	-0.2681
C2	0.1982	-0.0505	-0.1373
C3	0.2315	0.0477	-0.0440
C4	0.1781	0.0438	0.0842
C5	0.0905	-0.0573	0.1228
C6	0.0268	-0.0553	0.2578
S7	-0.1481	-0.0002	0.2544
S8	-0.1367	0.1827	0.1659
C9	-0.1524	0.1446	-0.0110
B10	-0.2879	0.0714	-0.0475
O11	-0.2914	-0.0041	-0.1606
O12	-0.4014	0.0854	0.0261
C13	0.0579	-0.1554	0.0291
C14	0.1106	-0.1525	-0.0990
H15	0.3328	0.0064	-0.2783
H16	0.2488	-0.1322	-0.3162
H17	0.2988	0.1277	-0.0722
H18	0.2041	0.1215	0.1550
H19	0.0203	-0.1550	0.3014
H20	0.0812	0.0092	0.3265
H21	-0.0644	0.0908	-0.0457
H22	-0.1511	0.2430	-0.0593
H23	-0.3789	-0.0408	-0.1754
H24	-0.3852	0.1367	0.1058
H25	-0.0115	-0.2341	0.0561
H26	0.0830	-0.2290	-0.1705

Bonds of each atom but hydrogen, with their lengths:
N1: C2 0.1395, H15 0.1007, H16 0.1006
C2: N1 0.1395, C3 0.1395, C14 0.1398
C3: C2 0.1395, C4 0.1389, H17 0.1083
C4: C3 0.1389, C5 0.1392, H18 0.1083
C5: C4 0.1392, C6 0.1493, C13 0.1395
C6: C5 0.1493, S7 0.1834, H19 0.1090, H20 0.1088
S7: C6 0.1834, S8 0.2035
S8: S7 0.2035, C9 0.1816
C9: S8 0.1816, B10 0.1583, H21 0.1088, H22 0.1096
B10: C9 0.1583, O11 0.1360, O12 0.1360
O11: B10 0.1360, H23 0.0960
O12: B10 0.1360, H24 0.0962
C13: C5 0.1395, C14 0.1385, H25 0.1083
C14: C2 0.1398, C13 0.1385, H26 0.1083

Aromatic bonds: C2:C3, C2:C14, C3:C4, C4:C5, C5:C13, C13:C14

SMILES: Nc1ccc(CSSCB(O)O)cc1

---

atom	x (nm)	y (nm)	z (nm)
C1	-0.4158	-0.1500	-0.1157
C2	-0.3135	-0.0811	-0.1665
C3	-0.3121	0.0677	-0.1824
C4	-0.2111	0.1394	-0.0937
O5	-0.1533	0.2403	-0.1306
N6	-0.1949	0.0855	0.0297
C7	-0.0981	0.1383	0.1243
C8	0.0358	0.0698	0.1157
C9	0.1192	0.0918	0.0065
C10	0.2417	0.0268	-0.0049
C11	0.2822	-0.0617	0.0949
O12	0.3997	-0.1302	0.0939
C13	0.4842	-0.1106	-0.0177
C14	0.1999	-0.0842	0.2051
C15	0.0780	-0.0188	0.2148
H16	-0.4119	-0.2574	-0.1058
H17	-0.5064	-0.1001	-0.0841
H18	-0.2241	-0.1340	-0.1977
H19	-0.2875	0.0961	-0.2845
H20	-0.4106	0.1088	-0.1594
H21	-0.2354	-0.0051	0.0465
H22	-0.0883	0.2444	0.1022
H23	-0.1390	0.1277	0.2247
H24	0.0876	0.1606	-0.0708
H25	0.3041	0.0462	-0.0908
H26	0.5710	-0.1735	-0.0010
H27	0.5159	-0.0064	-0.0256
H28	0.4350	-0.1404	-0.1104
H29	0.2332	-0.1528	0.2817
H30	0.0150	-0.0369	0.3010

Bonds of each atom but hydrogen, with their lengths:
C1: C2 0.1334, H16 0.1079, H17 0.1082
C2: C1 0.1334, C3 0.1497, H18 0.1085
C3: C2 0.1497, C4 0.1523, H19 0.1088, H20 0.1092
C4: C3 0.1523, O5 0.1220, N6 0.1356
O5: C4 0.1220
N6: C4 0.1356, C7 0.1453, H21 0.1007
C7: N6 0.1453, C8 0.1506, H22 0.1088, H23 0.1089
C8: C7 0.1506, C9 0.1392, C15 0.1395
C9: C8 0.1392, C10 0.1391, H24 0.1082
C10: C9 0.1391, C11 0.1394, H25 0.1079
C11: C10 0.1394, O12 0.1360, C14 0.1394
O12: C11 0.1360, C13 0.1413
C13: O12 0.1413, H26 0.1085, H27 0.1092, H28 0.1091
C14: C11 0.1394, C15 0.1387, H29 0.1081
C15: C8 0.1395, C14 0.1387, H30 0.1083

Double bonds: C1=C2, C4=O5
Aromatic bonds: C8:C9, C8:C15, C9:C10, C10:C11, C11:C14, C14:C15

SMILES: C=CCC(=O)NCc1ccc(OC)cc1